## Reaction energies (calculated, isolated molecules, 298.15 K, ±0.5 to 1 kcal/mol)

{"reaction": "COc1ccc(C=CCc2ccncc2)cc1 -> COc1ccc(C#CCc2ccncc2)cc1 + [H][H]", "heat_of_reaction_kcal_per_mol": 39.6}
{"reaction": "COc1ccc(C#CC(Cl)c2ccncc2)cc1 + Cl -> COc1ccc(C#CCc2ccncc2)cc1 + ClCl", "heat_of_reaction_kcal_per_mol": 25.6}
{"reaction": "CC#Cc1ccc(OC)cc1 + Cc1ccncc1 -> COc1ccc(C#CCc2ccncc2)cc1 + C", "heat_of_reaction_kcal_per_mol": -1.4}
{"reaction": "C#Cc1ccc(OC)cc1 + CCc1ccncc1 -> COc1ccc(C#CCc2ccncc2)cc1 + C", "heat_of_reaction_kcal_per_mol": -5.9}
{"reaction": "COc1ccc(C(Cl)C#CC2CC2)cc1 + Cl -> COc1ccc(CC#CC2CC2)cc1 + ClCl", "heat_of_reaction_kcal_per_mol": 27.8}
{"reaction": "COc1ccc(CC#CC2(Cl)CC2)cc1 + Cl -> COc1ccc(CC#CC2CC2)cc1 + ClCl", "heat_of_reaction_kcal_per_mol": 26.8}
{"reaction": "CCCC#CCc1ccc(OC)cc1 -> COc1ccc(CC#CC2CC2)cc1 + [H][H]", "heat_of_reaction_kcal_per_mol": 36.8}
{"reaction": "CC#CC1CC1 + COc1ccc(C)cc1 -> COc1ccc(CC#CC2CC2)cc1 + C", "heat_of_reaction_kcal_per_mol": -1.3}
{"reaction": "CC#Cc1ccco1 + COc1ccc(C)cc1 -> COc1ccc(CC#Cc2ccco2)cc1 + C", "heat_of_reaction_kcal_per_mol": -1.2}
{"reaction": "COc1ccc(CC=Cc2ccco2)cc1 -> COc1ccc(CC#Cc2ccco2)cc1 + [H][H]", "heat_of_reaction_kcal_per_mol": 43.5}
{"reaction": "COc1ccc(CC#Cc2ccco2)c([N+](=O)[O-])c1 + O -> COc1ccc(CC#Cc2ccco2)cc1 + O[N+](=O)[O-]", "heat_of_reaction_kcal_per_mol": 28.6}
{"reaction": "COc1ccc(CC#Cc2ccc(Cl)o2)cc1 + Cl -> COc1ccc(CC#Cc2ccco2)cc1 + ClCl", "heat_of_reaction_kcal_per_mol": 26.4}
{"reaction": "CP(C)C#CC(N)Cl + Cl -> CP(C)C#CCN + ClCl", "heat_of_reaction_kcal_per_mol": 31.1}
{"reaction": "CP(C)C=CCN -> CP(C)C#CCN + [H][H]", "heat_of_reaction_kcal_per_mol": 36.9}
{"reaction": "CC#CP(C)C + CN -> CP(C)C#CCN + C", "heat_of_reaction_kcal_per_mol": -3.1}
{"reaction": "CP(C#CCN)CCl + Cl -> CP(C)C#CCN + ClCl", "heat_of_reaction_kcal_per_mol": 26.4}